**Geometry and vibrations (calculated, gas phase, Å, at the energy minimum)**

CC(C)[C@@H]1C[C@@H](C(C)(C)C)CCC1=O, C13H24O

Frequencies (harmonic, cm-1): 35, 45, 69, 90, 142, 172, 202, 226, 237, 244, 257, 262, 277, 305, 326, 355, 355, 373, 392, 410, 442, 446, 480, 517, 535, 596, 710, 754, 793, 813, 854, 898, 931, 933, 945, 949, 954, 957, 978, 980, 990, 1043, 1048, 1057, 1076, 1111, 1142, 1155, 1173, 1197, 1200, 1232, 1256, 1268, 1278, 1289, 1301, 1310, 1332, 1347, 1364, 1367, 1382, 1391, 1402, 1402, 1405, 1407, 1426, 1430, 1477, 1486, 1489, 1492, 1494, 1496, 1501, 1509, 1511, 1514, 1518, 1523, 1528, 1765, 2990, 3024, 3026, 3027, 3028, 3029, 3031, 3032, 3036, 3038, 3051, 3095, 3097, 3100, 3100, 3102, 3105, 3108, 3112, 3114, 3115, 3116, 3117, 3120
Zero-point energy: 218.8 kcal/mol
Entropy at 298.15 K (vibrations below 60 cm^-1 counted as 60): 516.4 J/(mol K)
Rotational constants (GHz): 1.034, 0.468, 0.380

38
C13H24O
H -0.35 2.65 -0.76
H 1.91 1.34 1.24
H 1.71 3.57 -1.81
H 1.71 3.03 0.75
H -1.70 0.96 0.30
H 3.11 2.53 -2.06
H 1.62 2.26 -2.98
C 2.02 2.55 -2.01
H 3.20 2.17 0.36
C -0.54 -3.02 1.15
H -0.68 -3.58 2.07
C -0.62 0.79 0.30
H -2.91 -1.59 0.92
H -0.24 1.18 1.24
H -0.08 -0.08 2.89
H 1.14 -1.25 2.37
H -0.16 -1.74 3.46
H 1.88 0.62 -1.10
H -2.52 -1.95 2.60
H 0.73 -0.86 0.06
H 0.49 -3.20 0.81
H -0.80 -2.24 -1.32
O -1.13 1.81 -2.97
H -0.98 -0.66 -3.28
C -0.02 1.62 -0.85
H 0.61 -0.63 -2.50
C -0.46 -0.40 -2.36
H -1.22 -3.43 0.40
C -0.58 1.09 -2.16
C 1.53 1.63 -0.89
C -0.35 -0.71 0.15
H -2.07 -1.06 -1.10
H -2.46 -0.29 2.03
C 2.11 2.06 0.45
C -0.99 -1.18 -1.16
C -0.78 -1.53 1.40
C 0.08 -1.12 2.60
C -2.25 -1.32 1.75

CC(C)[C@@H]1C[C@H](C(C)(C)C)CCC1=O, C13H24O

Frequencies (harmonic, cm-1): 14, 52, 88, 99, 122, 174, 202, 214, 238, 253, 257, 263, 268, 278, 298, 337, 344, 376, 392, 410, 443, 446, 474, 530, 552, 594, 694, 762, 779, 834, 855, 892, 926, 932, 946, 949, 957, 965, 978, 989, 1013, 1037, 1046, 1051, 1091, 1092, 1138, 1145, 1177, 1188, 1214, 1222, 1250, 1265, 1278, 1282, 1301, 1325, 1339, 1342, 1362, 1376, 1385, 1394, 1400, 1403, 1404, 1409, 1422, 1431, 1476, 1486, 1492, 1492, 1495, 1498, 1503, 1509, 1514, 1515, 1517, 1519, 1528, 1767, 2972, 2981, 3024, 3026, 3028, 3028, 3033, 3034, 3037, 3045, 3050, 3096, 3097, 3098, 3101, 3103, 3105, 3107, 3108, 3113, 3115, 3118, 3120, 3127
Zero-point energy: 218.6 kcal/mol
Entropy at 298.15 K (vibrations below 60 cm^-1 counted as 60): 517.1 J/(mol K)
Rotational constants (GHz): 1.008, 0.449, 0.364

38
C13H24O
H 1.67 -1.58 2.99
H 0.54 2.85 -0.73
H -3.16 0.15 -2.31
H 2.77 -2.02 0.78
C -0.43 0.94 -0.33
H 0.72 -0.86 -0.57
H -0.06 0.05 2.22
C 1.06 -1.77 2.10
H -0.80 -2.80 1.68
C 0.01 -0.44 0.15
H 2.41 2.53 0.91
H -1.08 0.33 -3.71
H 1.51 1.44 -1.12
C 1.91 -2.59 1.13
H -0.77 -2.01 3.25
H -2.22 2.80 -1.17
C -1.70 2.33 -2.01
C 0.80 1.84 -0.40
H -0.84 -1.12 0.19
C -0.17 -2.56 2.53
O 2.94 0.30 1.92
C 1.83 0.58 1.52
H -2.29 -0.99 -1.29
C -2.52 0.07 -1.44
C 0.67 -0.40 1.54
H 0.82 2.43 1.67
H 2.28 -3.49 1.63
H 1.33 -2.91 0.27
C -1.25 0.91 -1.64
C -0.46 0.33 -2.81
H -3.08 0.42 -0.57
H -1.10 1.36 0.43
C 1.50 1.94 0.96
H -0.16 -0.70 -2.62
H -0.87 2.96 -2.29
H 0.13 -3.50 3.00
H -2.39 2.29 -2.85
H 0.43 0.91 -3.02

CC(C)[C@@H]1C[C@H](C(F)(F)F)CCC1=O, C10H15F3O

Frequencies (harmonic, cm-1): 45, 61, 91, 108, 116, 170, 203, 223, 246, 262, 267, 291, 317, 372, 404, 411, 447, 470, 530, 561, 586, 604, 664, 725, 760, 832, 839, 896, 923, 933, 938, 978, 998, 1020, 1038, 1082, 1090, 1128, 1144, 1165, 1182, 1189, 1218, 1222, 1258, 1281, 1290, 1309, 1326, 1341, 1358, 1366, 1379, 1390, 1400, 1409, 1424, 1431, 1477, 1494, 1499, 1507, 1515, 1517, 1521, 1772, 2981, 3028, 3030, 3036, 3040, 3051, 3054, 3057, 3100, 3107, 3109, 3111, 3112, 3122, 3127
Zero-point energy: 151.6 kcal/mol
Entropy at 298.15 K (vibrations below 60 cm^-1 counted as 60): 488.0 J/(mol K)
Rotational constants (GHz): 1.045, 0.437, 0.355

29
C10H15F3O
H -1.60 -0.01 2.99
C 0.52 -3.03 0.14
C 0.25 -0.60 -0.39
C 0.24 0.82 0.17
F 0.72 -3.95 1.09
C 1.41 2.06 -1.69
H -1.20 2.58 -2.46
H -1.99 1.56 -1.26
F 1.54 -3.14 -0.73
H -0.91 0.85 -2.47
O -1.64 1.82 1.30
C -0.70 -1.54 1.73
H 1.62 1.17 -2.27
H 1.33 2.90 -2.38
F -0.59 -3.38 -0.52
H -0.05 2.85 -0.34
C 0.43 -1.64 0.71
H 1.05 -0.70 -1.13
H 1.20 0.96 0.69
H 0.16 0.04 2.92
C -1.07 1.71 -1.82
C -0.81 0.93 1.26
C -0.75 -0.13 2.33
H 1.39 -1.47 1.22
H -1.65 -1.75 1.23
H -0.57 -2.28 2.52
C 0.12 1.92 -0.89
H 2.26 2.25 -1.03
H -0.69 -0.80 -0.91

CC(C)[C@@H]1C[C@@H](F)CCC1=O, C9H15FO

Frequencies (harmonic, cm-1): 61, 88, 109, 179, 196, 210, 244, 259, 286, 364, 371, 377, 422, 484, 528, 581, 633, 733, 754, 827, 852, 882, 928, 932, 962, 973, 986, 1031, 1041, 1080, 1086, 1146, 1159, 1176, 1183, 1220, 1240, 1265, 1306, 1331, 1346, 1360, 1378, 1390, 1397, 1398, 1402, 1410, 1424, 1476, 1482, 1494, 1496, 1506, 1516, 1519, 1769, 3008, 3030, 3034, 3043, 3046, 3049, 3052, 3075, 3098, 3103, 3105, 3107, 3110, 3125, 3127
Zero-point energy: 143.5 kcal/mol
Entropy at 298.15 K (vibrations below 60 cm^-1 counted as 60): 431.1 J/(mol K)
Rotational constants (GHz): 1.565, 0.872, 0.671

26
C9H15FO
C 2.20 -0.06 -1.53
H -2.98 0.65 2.13
H 1.15 1.60 -2.41
C -2.07 0.93 1.61
H -0.70 1.64 -0.79
C 1.01 -1.08 0.45
H -2.53 -0.59 -0.62
C -0.08 0.75 -0.86
H -2.37 1.55 0.76
H 3.17 0.26 -1.90
C -1.30 -0.30 1.15
H -1.61 -2.03 -0.13
H 1.79 -0.76 -2.26
H -0.56 0.07 -1.56
C -2.16 -1.17 0.24
C 1.27 1.12 -1.43
C 2.36 -0.75 -0.17
C 0.04 0.08 0.52
H 2.87 -0.08 0.51
H 0.53 0.81 1.18
O 0.76 -2.19 0.87
H -3.04 -1.53 0.78
F 1.86 2.08 -0.60
H -1.47 1.55 2.28
H -1.06 -0.90 2.04
H 2.94 -1.67 -0.25

CC(C)[C@@H]1CCC(=O)[C@@H](C#N)C1, C10H15NO

Frequencies (harmonic, cm-1): 39, 63, 84, 126, 165, 181, 213, 236, 256, 330, 363, 374, 402, 411, 466, 471, 493, 555, 620, 732, 761, 813, 869, 876, 929, 934, 960, 973, 985, 988, 1046, 1101, 1107, 1129, 1157, 1170, 1199, 1207, 1250, 1265, 1272, 1306, 1331, 1338, 1355, 1366, 1375, 1391, 1406, 1409, 1426, 1480, 1488, 1495, 1504, 1508, 1513, 1527, 1789, 2288, 2992, 3006, 3024, 3032, 3035, 3038, 3045, 3098, 3103, 3108, 3109, 3114, 3128, 3129, 3130
Zero-point energy: 147.2 kcal/mol
Entropy at 298.15 K (vibrations below 60 cm^-1 counted as 60): 456.0 J/(mol K)
Rotational constants (GHz): 1.417, 0.641, 0.541

27
C10H15NO
H 2.25 -0.71 1.75
H 2.46 -2.26 -1.54
H 1.39 -2.19 1.32
O -2.15 3.19 -0.02
H 0.51 0.44 1.99
H -0.56 -1.01 0.27
C -1.90 1.04 -1.07
C 1.49 -0.77 -0.31
N -2.85 -0.42 2.29
C -0.51 0.44 -1.31
C -1.85 2.02 0.06
C 1.48 -1.79 -1.44
H 3.02 -1.90 0.72
C 0.09 -0.18 -0.05
C -2.16 0.42 1.89
H 0.16 1.23 -1.68
C 2.07 -1.42 0.95
C 0.12 0.86 1.07
H -2.28 1.55 -1.96
H -1.21 2.26 2.08
H 0.76 -2.59 -1.23
H 0.78 1.69 0.78
H 2.15 0.06 -0.60
H -0.59 -0.30 -2.10
C -1.27 1.45 1.36
H -2.60 0.24 -0.80
H 1.22 -1.35 -2.40

CC(C)[C@@H]1CCC(=O)[C@H](C#N)C1, C10H15NO

Frequencies (harmonic, cm-1): 46, 62, 102, 116, 171, 186, 235, 250, 253, 279, 329, 357, 386, 422, 450, 470, 516, 568, 597, 706, 758, 820, 860, 888, 917, 930, 973, 986, 991, 1041, 1060, 1068, 1098, 1117, 1134, 1165, 1195, 1218, 1242, 1272, 1287, 1314, 1325, 1346, 1354, 1370, 1385, 1401, 1409, 1413, 1429, 1478, 1492, 1496, 1506, 1509, 1517, 1519, 1790, 2302, 2983, 3015, 3030, 3032, 3036, 3038, 3040, 3052, 3088, 3103, 3110, 3112, 3114, 3119, 3125
Zero-point energy: 147.1 kcal/mol
Entropy at 298.15 K (vibrations below 60 cm^-1 counted as 60): 456.5 J/(mol K)
Rotational constants (GHz): 1.432, 0.616, 0.490

27
C10H15NO
N 4.19 0.07 -1.45
H -1.30 -2.81 0.17
C 3.31 0.10 -0.70
C 0.81 1.47 1.86
C -2.05 0.16 -1.45
C -0.33 -0.26 0.41
H 0.76 2.46 2.30
H 2.33 -0.68 0.96
H -2.12 1.21 -1.19
H -2.58 -2.51 -1.01
H 0.98 -1.20 -1.05
H -3.03 -0.16 -1.82
H -2.42 -0.60 0.51
C -1.64 -0.71 -0.26
O 2.77 2.34 0.79
H 0.97 0.74 2.66
C -0.46 1.10 1.09
C 0.86 -0.24 -0.55
C 2.16 0.09 0.20
H -1.34 0.05 -2.27
C 2.01 1.42 0.95
H -0.11 -1.00 1.19
H -0.89 -2.34 -1.48
H -0.66 1.87 0.35
H 0.70 0.52 -1.32
H -1.31 1.09 1.78
C -1.60 -2.18 -0.66